Computed enthalpies of isomers of C11H12F3NO2 (gas phase, 298.15 K, ±1.1 kJ/mol)

| isomer | enthalpy above the lowest of these (kJ/mol) |
| --- | --- |
| OCCC/C(=N\O)c1ccc(C(F)(F)F)cc1 | 0.0 |
| OCCC/C(=N/O)c1ccc(C(F)(F)F)cc1 | 15.7 |